Bond dissociation enthalpies (computed, isolated molecules, 298.15 K, ±1.8 kJ/mol)

CC(CC#N)=NO:

bond,radicals formed,bond dissociation enthalpy (kJ/mol)
N-O,CC(=[N])CC#N + [OH],265.6
C-H,CC([CH]C#N)=NO + [H],344.4
O-H,CC(CC#N)=N[O] + [H],362.3
C-C,C[C]=NO + [CH2]C#N,370.1
C-H,[CH2]C(CC#N)=NO + [H],371.2
C-C,[CH3] + N#CC[C]=NO,422.1
C-C,[CH2]C(C)=NO + [C]#N,444.2

O=C(O)CC(=O)S:

bond,radicals formed,bond dissociation enthalpy (kJ/mol)
C-C,[CH2]C(=O)O + O=[C]S,308.5
C-S,O=[C]CC(=O)O + [SH],308.8
C-C,O=[C]O + [CH2]C(=O)S,352.2
S-H,O=C(O)CC(=O)[S] + [H],373.0
C-H,O=C(O)[CH]C(=O)S + [H],383.6
C-O,O=[C]CC(=O)S + [OH],455.0
O-H,[O]C(=O)CC(=O)S + [H],463.2